**Tautomers (calculated, isolated molecules, 298.15 K, ±3 kJ/mol)**

| tautomer A | tautomer B | ΔH (A to B) (kJ/mol) | ΔG (A to B) (kJ/mol) |
| --- | --- | --- | --- |
| COC(O)=CCC(Br)C(C)C | COC(=O)CCC(Br)C(C)C | -105 | -104 |
| COC(O)=CCC(Br)C(F)(F)F | COC(=O)CCC(Br)C(F)(F)F | -105 | -104 |
| COC(O)=CCC(Br)c1ccc(C)cc1 | COC(=O)CCC(Br)c1ccc(C)cc1 | -105 | -105 |
| COC(O)=CCCBr | COC(=O)CCCBr | -119 | -115 |
| COc1ccc(C(Br)CC=C(C)O)cc1 | COc1ccc(C(Br)CCC(C)=O)cc1 | -46 | -48 |
| C=C(O)CCC(Br)c1ccc(OC)cc1 | COc1ccc(C(Br)CCC(C)=O)cc1 | -50 | -53 |
| COc1ccc(C(Br)CC=CO)cc1 | COc1ccc(C(Br)CCC=O)cc1 | -37 | -38 |
| CS(=O)(=O)C(Br)CC=C(O)O | CS(=O)(=O)C(Br)CCC(=O)O | -96 | -99 |
| CS(=O)(=O)C(Br)CC=[N+]([O-])O | CS(=O)(=O)C(Br)CC[N+](=O)[O-] | -45 | -43 |
| N#Cc1ccc(CCC(Br)=C(N)O)cc1 | N#Cc1ccc(CCC(Br)C(N)=O)cc1 | -83 | -84 |
| N#Cc1ccc(CCC(Br)C(=N)O)cc1 | N#Cc1ccc(CCC(Br)C(N)=O)cc1 | -53 | -54 |
| N#Cc1ccc(CCC(Br)=CO)cc1 | N#Cc1ccc(CCC(Br)C=O)cc1 | -21 | -22 |
| NC(O)=C(Br)CCc1ccco1 | NC(=O)C(Br)CCc1ccco1 | -86 | -89 |
| N=C(O)C(Br)CCc1ccco1 | NC(=O)C(Br)CCc1ccco1 | -51 | -53 |
| OC(O)=CCC(Br)c1ccc(C(F)(F)F)cc1 | O=C(O)CCC(Br)c1ccc(C(F)(F)F)cc1 | -105 | -106 |